**Proton affinities (calculated, gas phase, 298.15 K, from a machine-learned potential, ±3 kJ/mol)**

COc1ccc(C(N)CO)c(C)c1

| ion formed | atom | proton affinity (kJ/mol) |
| --- | --- | --- |
| COc1ccc(C([NH3+])CO)c(C)c1 | N | 955.6 |
| C[OH+]c1ccc(C(N)CO)c(C)c1 | O | 802.2 |

COc1ccc(C(O)(NC(=O)O)c2cccc(O)c2)c(C)n1

| ion formed | atom | proton affinity (kJ/mol) |
| --- | --- | --- |
| COc1ccc(C(O)(NC(=O)O)c2cccc(O)c2)c(C)[nH+]1 | N | 972.9 |
| COc1ccc(C(O)(NC(O)=[OH+])c2cccc(O)c2)c(C)n1 | O | 892.6 |
| C[OH+]c1ccc(C(O)(NC(=O)O)c2cccc(O)c2)c(C)n1 | O | 809.8 |
| COc1ccc(C(O)(NC(=O)O)c2cccc([OH2+])c2)c(C)n1 | O | 755.6 |